Conformers, calculated (isolated molecules, atoms numbered as in the SMILES, hydrogens last, ±0.4 kJ/mol)

**CC(=O)/N=C/C=C/C#N**

conformer: shape, ΔE (kJ/mol)
- 1: C1-C2-N4-C5 139°; N4-C5-C6-C7 180°, 0.0
- 2: C1-C2-N4-C5 -139°; N4-C5-C6-C7 -5°, 7.2

**CC(=O)/N=C\C=C/C#N**

- 1: C1-C2-N4-C5 -118°; N4-C5-C6-C7 178°, 0.0
- 2: C1-C2-N4-C5 132°; N4-C5-C6-C7 -58°, 15.5

**C=C[C@H](COC)c1ccccc1**

- 1: C1-C2-C3-C4 1°; C2-C3-C4-O5 67°; C3-C4-O5-C6 179°; C2-C3-C7-C8 -136°, 0.0
- 2: C1-C2-C3-C4 130°; C2-C3-C4-O5 169°; C3-C4-O5-C6 176°; C2-C3-C7-C8 -111°, 0.6
- 3: C1-C2-C3-C4 -116°; C2-C3-C4-O5 -54°; C3-C4-O5-C6 -179°; C2-C3-C7-C8 66°, 1.3
- 4: C1-C2-C3-C4 0°; C2-C3-C4-O5 59°; C3-C4-O5-C6 67°; C2-C3-C7-C8 43°, 2.9
- 5: C1-C2-C3-C4 -110°; C2-C3-C4-O5 -174°; C3-C4-O5-C6 -62°; C2-C3-C7-C8 103°, 4.2

**CC(C)CNC(=O)C(N)N**

- 1: C1-C2-C4-N5 -62°; C2-C4-N5-C6 -85°; C4-N5-C6-O7 -2°; N5-C6-C8-N9 19°; C6-C8-N9-H22 85°; hydrogen bond N10-H···O7 2.21 Å, 0.0
- 2: C1-C2-C4-N5 62°; C2-C4-N5-C6 -102°; C4-N5-C6-O7 -1°; N5-C6-C8-N9 -21°; C6-C8-N9-H22 158°; hydrogen bond N5-H···N9 2.15 Å, 0.1
- 3: C1-C2-C4-N5 -62°; C2-C4-N5-C6 -83°; C4-N5-C6-O7 -4°; N5-C6-C8-N9 22°; C6-C8-N9-H22 71°, 5.5
- 4: C1-C2-C4-N5 -63°; C2-C4-N5-C6 -85°; C4-N5-C6-O7 -5°; N5-C6-C8-N9 -104°; C6-C8-N9-H22 57°, 6.0
- 5: C1-C2-C4-N5 -64°; C2-C4-N5-C6 100°; C4-N5-C6-O7 2°; N5-C6-C8-N9 100°; C6-C8-N9-H22 -56°, 7.0

**C[C@H]1CCc2c([C@H](N(C(=O)O)C3CCCC3)P(C)C)cnnc21**

- 1: C5-C6-C7-N8 -65°; C6-C7-N8-C9 121°; C7-N8-C9-O10 1°; N8-C9-O11-H33 -180°; C7-N8-C12-C13 -123°, 0.0
- 2: C5-C6-C7-N8 -66°; C6-C7-N8-C9 120°; C7-N8-C9-O10 -177°; N8-C9-O11-H33 -180°; C7-N8-C12-C13 119°, 2.5
- 3: C5-C6-C7-N8 -68°; C6-C7-N8-C9 117°; C7-N8-C9-O10 5°; N8-C9-O11-H33 -179°; C7-N8-C12-C13 -35°, 11.5
- 4: C5-C6-C7-N8 -63°; C6-C7-N8-C9 119°; C7-N8-C9-O10 -176°; N8-C9-O11-H33 180°; C7-N8-C12-C13 -30°, 17.2

**C[C@H]1CCc2c([C@@H](N(C(=O)O)C3CCCC3)P(C)C)cnnc21**

- 1: C5-C6-C7-N8 80°; C6-C7-N8-C9 -118°; C7-N8-C9-O10 -2°; N8-C9-O11-H33 180°; C7-N8-C12-C13 126°, 0.0
- 2: C5-C6-C7-N8 -83°; C6-C7-N8-C9 -99°; C7-N8-C9-O10 174°; N8-C9-O11-H33 -179°; C7-N8-C12-C13 -114°, 8.2
- 3: C5-C6-C7-N8 -84°; C6-C7-N8-C9 -101°; C7-N8-C9-O10 175°; N8-C9-O11-H33 -179°; C7-N8-C12-C13 -109°, 11.8
- 4: C5-C6-C7-N8 -103°; C6-C7-N8-C9 -117°; C7-N8-C9-O10 -6°; N8-C9-O11-H33 180°; C7-N8-C12-C13 -101°, 20.4